Conformers (calculated, isolated molecules, atoms numbered as in the SMILES, hydrogens last, from a machine-learned potential, ±0.1 kcal/mol)

CC[C@H](c1cccc(CCO)c1C(=O)OC)[C@H]1CC[C@@H]1S

conformer,shape,relative energy (kcal/mol)
1,C1-C2-C3-C4 -60°; C2-C3-C4-C5 -59°; C7-C8-C9-C10 -81°; C8-C9-C10-O11 -179°; C9-C10-O11-H35 -179°,0.00
2,C1-C2-C3-C4 -61°; C2-C3-C4-C5 -65°; C7-C8-C9-C10 90°; C8-C9-C10-O11 180°; C9-C10-O11-H35 67°,0.09
3,C1-C2-C3-C4 -64°; C2-C3-C4-C5 -60°; C7-C8-C9-C10 -90°; C8-C9-C10-O11 62°; C9-C10-O11-H35 -66°,0.69
4,C1-C2-C3-C4 64°; C2-C3-C4-C5 -87°; C7-C8-C9-C10 -82°; C8-C9-C10-O11 -177°; C9-C10-O11-H35 -64°,1.16
5,C1-C2-C3-C4 -61°; C2-C3-C4-C5 -59°; C7-C8-C9-C10 95°; C8-C9-C10-O11 -63°; C9-C10-O11-H35 -66°,1.25

CC[C@H](c1cccc(CCO)c1C(=O)OC)[C@@H]1CC[C@H]1S

conformer,shape,relative energy (kcal/mol)
1,C1-C2-C3-C4 -60°; C2-C3-C4-C5 -46°; C7-C8-C9-C10 -80°; C8-C9-C10-O11 -52°; C9-C10-O11-H35 -38°; hydrogen bond O11-H···O14 1.93 Å,0.00
2,C1-C2-C3-C4 65°; C2-C3-C4-C5 -79°; C7-C8-C9-C10 -88°; C8-C9-C10-O11 61°; C9-C10-O11-H35 -69°,1.92
3,C1-C2-C3-C4 -158°; C2-C3-C4-C5 128°; C7-C8-C9-C10 -73°; C8-C9-C10-O11 -74°; C9-C10-O11-H35 34°,2.78
4,C1-C2-C3-C4 -63°; C2-C3-C4-C5 -53°; C7-C8-C9-C10 -7°; C8-C9-C10-O11 67°; C9-C10-O11-H35 57°,3.19
5,C1-C2-C3-C4 -54°; C2-C3-C4-C5 130°; C7-C8-C9-C10 -80°; C8-C9-C10-O11 177°; C9-C10-O11-H35 66°,3.37

CC[C@H](c1ccccc1)[C@@H](Nc1nnon1)C(=O)OC

conformer,shape,relative energy (kcal/mol)
1,C1-C2-C3-C4 -165°; C2-C3-C4-C5 -47°; C2-C3-C10-N11 61°; C3-C10-N11-C12 -116°; C10-N11-C12-N13 -164°,0.00
2,C1-C2-C3-C4 -61°; C2-C3-C4-C5 143°; C2-C3-C10-N11 67°; C3-C10-N11-C12 -168°; C10-N11-C12-N13 27°,1.09
3,C1-C2-C3-C4 -59°; C2-C3-C4-C5 -51°; C2-C3-C10-N11 -177°; C3-C10-N11-C12 -91°; C10-N11-C12-N13 162°,1.63
4,C1-C2-C3-C4 -61°; C2-C3-C4-C5 137°; C2-C3-C10-N11 62°; C3-C10-N11-C12 -124°; C10-N11-C12-N13 26°,1.88
5,C1-C2-C3-C4 -59°; C2-C3-C4-C5 115°; C2-C3-C10-N11 -175°; C3-C10-N11-C12 -168°; C10-N11-C12-N13 26°,2.85

CC[C@H](c1ccncn1)[C@H](CC[P@](C)c1ccccc1)OC

conformer,shape,relative energy (kcal/mol)
1,C1-C2-C3-C4 68°; C2-C3-C4-C5 -110°; C2-C3-C10-C11 -53°; C3-C10-C11-C12 -59°; C10-C11-C12-P13 -170°,0.00
2,C1-C2-C3-C4 -176°; C2-C3-C4-C5 -62°; C2-C3-C10-C11 173°; C3-C10-C11-C12 60°; C10-C11-C12-P13 66°,0.71
3,C1-C2-C3-C4 -170°; C2-C3-C4-C5 -31°; C2-C3-C10-C11 46°; C3-C10-C11-C12 180°; C10-C11-C12-P13 -68°,1.02
4,C1-C2-C3-C4 -59°; C2-C3-C4-C5 -58°; C2-C3-C10-C11 180°; C3-C10-C11-C12 176°; C10-C11-C12-P13 -69°,1.04
5,C1-C2-C3-C4 -175°; C2-C3-C4-C5 -58°; C2-C3-C10-C11 -177°; C3-C10-C11-C12 -79°; C10-C11-C12-P13 -168°,1.10